## Bond dissociation enthalpy by substituent (computed, isolated molecules, 298.15 K, machine-learned potential, ±0.5 kcal/mol)

substituent: molecule | product | bond dissociation enthalpy (kcal/mol)
carbamoyl: NC(=O)c1ccccc1S | NC(=O)c1[c]cccc1S + [H] | 110.1
methoxy: COc1ccccc1S | COc1[c]cccc1S + [H] | 112.2
amino: Nc1ccccc1S | Nc1[c]cccc1S + [H] | 112.9
cyano: N#Cc1ccccc1S | N#Cc1[c]cccc1S + [H] | 114.3
acetoxy: CC(=O)Oc1ccccc1S | CC(=O)Oc1[c]cccc1S + [H] | 114.5
methylsulfonyl: CS(=O)(=O)c1ccccc1S | CS(=O)(=O)c1[c]cccc1S + [H] | 114.6
nitro: O=[N+]([O-])c1ccccc1S | O=[N+]([O-])c1[c]cccc1S + [H] | 114.6
fluoro: Fc1ccccc1S | Fc1[c]cccc1S + [H] | 115.0

benzyl: CC(CCCc1ccccc1)O[N+](=O)[O-] | [CH2]C(CCCc1ccccc1)O[N+](=O)[O-] + [H] | 102.4
H: CCC(C)O[N+](=O)[O-] | [CH2]C(CC)O[N+](=O)[O-] + [H] | 102.8
methyl: CCCC(C)O[N+](=O)[O-] | [CH2]C(CCC)O[N+](=O)[O-] + [H] | 102.8
aminomethyl: CC(CCCN)O[N+](=O)[O-] | [CH2]C(CCCN)O[N+](=O)[O-] + [H] | 102.9
ethynyl: C#CCCC(C)O[N+](=O)[O-] | C#CCCC([CH2])O[N+](=O)[O-] + [H] | 102.9
methylsulfonyl: CC(CCS(C)(=O)=O)O[N+](=O)[O-] | [CH2]C(CCS(C)(=O)=O)O[N+](=O)[O-] + [H] | 103.0
ethyl: CCCCC(C)O[N+](=O)[O-] | [CH2]C(CCCC)O[N+](=O)[O-] + [H] | 103.0
nitro: CC(CC[N+](=O)[O-])O[N+](=O)[O-] | [CH2]C(CC[N+](=O)[O-])O[N+](=O)[O-] + [H] | 103.1